Electron affinities of radicals, computed (isolated molecules, 298.15 K, from a machine-learned potential, ±2 kJ/mol)

radical	anion	electron affinity (kJ/mol)
C=C(Br)COC=C[O]	C=C(Br)COC=C[O-]	175
[O]C(=O)c1cccc(C=O)n1	O=Cc1cccc(C(=O)[O-])n1	373